**Computed tautomers (gas phase, 298.15 K, ±1.5 kJ/mol)**

| tautomer A | tautomer B | ΔH (A to B) (kJ/mol) | ΔG (A to B) (kJ/mol) | B at equilibrium (%) |
| --- | --- | --- | --- | --- |
| CCC(Br)=C(C)O | CCC(Br)C(C)=O | -33.6 | -34.9 | >99 |
| C=C(O)C(Br)CC | CCC(Br)C(C)=O | -44.0 | -46.9 | >99 |
| CCC(Br)C=C(C)O | CCC(Br)CC(C)=O | -37.7 | -40.0 | >99 |
| C=C(O)CC(Br)CC | CCC(Br)CC(C)=O | -49.8 | -53.9 | >99 |